Heats of reaction (calculated, isolated molecules, 298.15 K, ±0.7 kcal/mol)

reaction: type, ΔH (kcal/mol)
O=C1CCCCN1c1ccccc1 + chlorine (ClCl) ⇌ O=C1CCCCN1c1ccc(Cl)cc1 + hydrogen chloride (Cl): chlorination of the aromatic ring, -29.4
O=C1CCCCN1c1ccccc1 + chlorine (ClCl) ⇌ O=C1CCCCN1c1ccccc1Cl + hydrogen chloride (Cl): chlorination of the aromatic ring, -29.4
O=C1CCCCN1c1ccccc1 + nitric acid (O[N+](=O)[O-]) ⇌ O=C1CCCCN1c1cccc([N+](=O)[O-])c1 + water (O): nitration of the aromatic ring with nitric acid, -31.2
O=C1CCCCN1c1ccccc1 + chlorine (ClCl) ⇌ O=C1C(Cl)CCCN1c1ccccc1 + hydrogen chloride (Cl): chlorination of a saturated carbon, -27.6
O=C1CCCCN1c1ccccc1 + nitric acid (O[N+](=O)[O-]) ⇌ O=C1CCCCN1c1ccc([N+](=O)[O-])cc1 + water (O): nitration of the aromatic ring with nitric acid, -31.2
O=C1CCCCN1c1ccccc1 + chlorine (ClCl) ⇌ O=C1CC(Cl)CCN1c1ccccc1 + hydrogen chloride (Cl): chlorination of a saturated carbon, -30.8
Clc1ncccc1Br + nitric acid (O[N+](=O)[O-]) ⇌ O=[N+]([O-])c1ccnc(Cl)c1Br + water (O): nitration of the aromatic ring with nitric acid, -20.4
Clc1ncccc1Br + hydrogen chloride (Cl) ⇌ Clc1cccnc1Cl + hydrogen bromide (Br): exchange of bromine for chlorine, 1.1
Clc1ncccc1Br + chlorine (ClCl) ⇌ Clc1ccnc(Cl)c1Br + hydrogen chloride (Cl): chlorination of the aromatic ring, -26.8
Clc1ncccc1Br + chlorine (ClCl) ⇌ Clc1cnc(Cl)c(Br)c1 + hydrogen chloride (Cl): chlorination of the aromatic ring, -27.3
Clc1ncccc1Br + nitric acid (O[N+](=O)[O-]) ⇌ O=[N+]([O-])c1cnc(Cl)c(Br)c1 + water (O): nitration of the aromatic ring with nitric acid, -26.1
COc1coc(OC(C)=O)n1 + chlorine (ClCl) ⇌ COc1nc(OC(C)=O)oc1Cl + hydrogen chloride (Cl): chlorination of the aromatic ring, -24.3
COc1coc(OC(C)=O)n1 + water (O) ⇌ acetic acid (CC(=O)O) + COc1coc(O)n1: hydrolysis of the C(=O)-O bond, -6.8
COc1coc(OC(C)=O)n1 + chlorine (ClCl) ⇌ COc1coc(OC(=O)CCl)n1 + hydrogen chloride (Cl): chlorination of a saturated carbon, -21.8
COc1coc(OC(C)=O)n1 + methane (C) ⇌ ethane (CC) + COc1coc(OC=O)n1: exchange of groups with methane, 10.4
COc1coc(OC(C)=O)n1 + chlorine (ClCl) ⇌ CC(=O)Oc1nc(OCCl)co1 + hydrogen chloride (Cl): chlorination of a saturated carbon, -30.2
COc1coc(OC(C)=O)n1 + nitric acid (O[N+](=O)[O-]) ⇌ COc1nc(OC(C)=O)oc1[N+](=O)[O-] + water (O): nitration of the aromatic ring with nitric acid, -23.6
COC1CC(N(C)C)C1 + chlorine (ClCl) ⇌ COC1(Cl)CC(N(C)C)C1 + hydrogen chloride (Cl): chlorination of a saturated carbon, -35.3
COC1CC(N(C)C)C1 + chlorine (ClCl) ⇌ COC1CC(N(C)C)C1Cl + hydrogen chloride (Cl): chlorination of a saturated carbon, -32.3
COC1CC(N(C)C)C1 + hydrogen ([H][H]) ⇌ COC(C)CCN(C)C: opening of the four-membered ring with hydrogen, -30.9
COC1CC(N(C)C)C1 + hydrogen ([H][H]) ⇌ COCCC(C)N(C)C: opening of the four-membered ring with hydrogen, -28.5
CN(C)N1CCOC(CN)C1 + chlorine (ClCl) ⇌ CN(C)N1CCOC(CN)C1Cl + hydrogen chloride (Cl): chlorination of a saturated carbon, -33.1
CN(C)N1CCOC(CN)C1 + methane (C) ⇌ CC1CN(N(C)C)CCO1 + methylamine (CN): exchange of groups with methane, 4.8
CN(C)N1CCOC(CN)C1 + chlorine (ClCl) ⇌ CN(CCl)N1CCOC(CN)C1 + hydrogen chloride (Cl): chlorination of a saturated carbon, -34.1
N#Cc1ccc(C(=O)O)s1 + methylamine (CN) ⇌ CNC(=O)c1ccc(C#N)s1 + water (O): condensation of the acid with methylamine, -6.8
N#Cc1ccc(C(=O)O)s1 + nitric acid (O[N+](=O)[O-]) ⇌ N#Cc1sc(C(=O)O)cc1[N+](=O)[O-] + water (O): nitration of the aromatic ring with nitric acid, -22.2
N#Cc1ccc(C(=O)O)s1 + methane (C) ⇌ hydrogen cyanide (C#N) + Cc1ccc(C(=O)O)s1: exchange of groups with methane, 5.3
N#Cc1ccc(C(=O)O)s1 + chlorine (ClCl) ⇌ N#Cc1cc(Cl)c(C(=O)O)s1 + hydrogen chloride (Cl): chlorination of the aromatic ring, -24.1
N#Cc1ccc(C(=O)O)s1 + methanol (CO) ⇌ COC(=O)c1ccc(C#N)s1 + water (O): esterification with methanol, -5.6
N#Cc1ccc(C(=O)O)s1 + chlorine (ClCl) ⇌ N#Cc1sc(C(=O)O)cc1Cl + hydrogen chloride (Cl): chlorination of the aromatic ring, -25.8
N#Cc1ccc(C(=O)O)s1 ⇌ 2-cyanothiophene (N#Cc1cccs1) + carbon dioxide (O=C=O): loss of carbon dioxide, -6.0